Tautomers (computed, gas phase, 298.15 K, from a machine-learned potential, ±1.5 kJ/mol):

tautomer A        tautomer B      ΔH (A to B) (kJ/mol)  ΔG (A to B) (kJ/mol)  B at equilibrium (%)
O=CC=C1NC=NN1     O=CCc1nnc[nH]1  -4.3                  -8.0                  96
OC=Cc1nc[nH]n1    O=CCc1nnc[nH]1  22.2                  18.3                  <1
O=CCc1nc[nH]n1    O=CCc1nnc[nH]1  14.2                  16.6                  <1
OC=Cc1nnc[nH]1    O=CCc1nnc[nH]1  6.1                   2.3                   28
OC=NCc1cnns1      O=CNCc1cnns1    -49.0                 -48.2                 >99
O=CNN=c1nno[nH]1  O=CNNc1nnon1    -57.8                 -62.5                 >99
OC=NN=c1nno[nH]1  O=CNNc1nnon1    -84.5                 -86.2                 >99
O=CN=NC1=NNON1    O=CNNc1nnon1    -238.8                -237.9                >99
OC=NNc1nnon1      O=CNNc1nnon1    -31.5                 -32.8                 >99
O=CN=c1nn[nH]o1   O=CNc1nnno1     -148.3                -147.7                >99
O=CN=c1[nH]nno1   O=CNc1nnno1     -30.0                 -33.7                 >99
OC=Nc1nnno1       O=CNc1nnno1     -19.2                 -23.5                 >99
O=COc1cnc[nH]1    O=COc1c[nH]cn1  -14.2                 -14.1                 >99
O=CSc1cc[nH]n1    O=CSc1ccn[nH]1  -1.6                  0.4                   46
O=CC1C=NN=N1      O=Cc1c[nH]nn1   -121.7                -118.3                >99
O=Cc1cn[nH]n1     O=Cc1c[nH]nn1   11.1                  11.1                  1
OC=C1C=NN=N1      O=Cc1c[nH]nn1   -86.8                 -87.3                 >99
O=Cc1cnn[nH]1     O=Cc1c[nH]nn1   -1.9                  -2.1                  70
OC=C1C=CN=C1      O=Cc1cc[nH]c1   -87.6                 -87.6                 >99
O=CC1C=CN=C1      O=Cc1cc[nH]c1   -96.1                 -93.8                 >99
O=CC1C=NN=C1      O=Cc1cn[nH]c1   -118.2                -115.4                >99
OC=C1C=NN=C1      O=Cc1cn[nH]c1   -109.5                -109.2                >99
O=CC1C=NN=N1      O=Cc1cn[nH]n1   -132.9                -129.4                >99
O=Cc1c[nH]nn1     O=Cc1cn[nH]n1   -11.1                 -11.1                 99
O=Cc1cnn[nH]1     O=Cc1cn[nH]n1   -13.1                 -13.2                 >99
OC=C1C=NN=N1      O=Cc1cn[nH]n1   -97.9                 -98.4                 >99
O=CC1C=NN=N1      O=Cc1cnn[nH]1   -119.8                -116.2                >99
O=Cc1cn[nH]n1     O=Cc1cnn[nH]1   13.1                  13.2                  <1
OC=C1C=NN=N1      O=Cc1cnn[nH]1   -84.8                 -85.3                 >99
O=Cc1c[nH]nn1     O=Cc1cnn[nH]1   1.9                   2.1                   30
O=CC1C=NN=NC1=S   O=Cc1cnnnc1S    -127.6                -123.8                >99
O=Cc1cnn[nH]c1=S  O=Cc1cnnnc1S    12.8                  14.8                  <1
OC=C1C=NN=NC1=S   O=Cc1cnnnc1S    -49.8                 -52.1                 >99
O=Cc1c[nH]nnc1=S  O=Cc1cnnnc1S    -17.7                 -15.9                 >99